**Calculated conformers (gas phase, atoms numbered as in the SMILES, hydrogens last, from a machine-learned potential, ±0.4 kJ/mol)**

O=C(O)c1cc(S)cc(Br)n1:

conformer: shape | ΔE (kJ/mol)
1: O1-C2-O3-H12 -180°; O1-C2-C4-C5 0°; C5-C6-S7-H14 0°; hydrogen bond O3-H···N11 2.00 Å | 0.00
2: O1-C2-O3-H12 -180°; O1-C2-C4-C5 0°; C5-C6-S7-H14 179°; hydrogen bond O3-H···N11 2.00 Å | 0.88
3: O1-C2-O3-H12 0°; O1-C2-C4-C5 0°; C5-C6-S7-H14 0° | 13.79
4: O1-C2-O3-H12 0°; O1-C2-C4-C5 0°; C5-C6-S7-H14 180° | 14.19

15
O=C(O)c1cc(S)cc(Br)n1 conformer 1, 0.00 kJ/mol
O -2.642 0.495 1.573
C -1.938 -0.432 1.282
O -2.192 -1.688 1.647
C -0.682 -0.273 0.468
C -0.299 0.979 0.028
C 0.874 1.079 -0.721
S 1.485 2.592 -1.351
C 1.597 -0.084 -0.982
C 1.104 -1.284 -0.485
Br 2.062 -2.870 -0.835
N -0.002 -1.401 0.224
H -1.475 -2.236 1.286
H -0.914 1.832 0.274
H 0.509 3.358 -0.854
H 2.513 -0.064 -1.554

15
O=C(O)c1cc(S)cc(Br)n1 conformer 2, 0.88 kJ/mol
O -3.000 -0.615 1.135
C -2.103 0.158 1.325
O -2.156 1.132 2.235
C -0.812 0.111 0.553
C -0.623 -0.849 -0.422
C 0.594 -0.856 -1.107
S 0.842 -2.070 -2.342
C 1.550 0.100 -0.775
C 1.237 1.014 0.224
Br 2.517 2.320 0.688
N 0.096 1.039 0.885
H -1.310 1.609 2.185
H -1.411 -1.560 -0.624
H 2.071 -1.677 -2.690
H 2.509 0.145 -1.269

15
O=C(O)c1cc(S)cc(Br)n1 conformer 3, 13.79 kJ/mol
O 2.310 0.000 -1.860
C 1.159 -0.358 -1.888
O 0.587 -0.932 -2.948
C 0.231 -0.200 -0.724
C 0.737 0.387 0.425
C -0.115 0.540 1.518
S 0.388 1.263 3.033
C -1.428 0.096 1.400
C -1.809 -0.478 0.191
Br -3.587 -1.096 0.020
N -1.028 -0.635 -0.857
H 1.274 -0.982 -3.625
H 1.769 0.704 0.443
H 1.648 1.506 2.661
H -2.135 0.187 2.211

15
O=C(O)c1cc(S)cc(Br)n1 conformer 4, 14.19 kJ/mol
O 0.614 1.177 2.821
C 0.984 0.252 2.142
O 1.908 -0.630 2.530
C 0.443 -0.018 0.772
C -0.525 0.842 0.284
C -1.040 0.602 -0.992
S -2.266 1.690 -1.609
C -0.552 -0.486 -1.707
C 0.424 -1.271 -1.099
Br 1.098 -2.752 -2.065
N 0.926 -1.071 0.099
H 2.177 -0.358 3.417
H -0.858 1.669 0.893
H -2.424 1.080 -2.788
H -0.907 -0.726 -2.698

CC(C)n1nnc(Br)n1:

conformer: shape; ΔE (kJ/mol)
1: C1-C2-N4-N5 117°; 0.00
2: C1-C2-N4-N5 -62°; 3.12

16
CC(C)n1nnc(Br)n1 conformer 1, 0.00 kJ/mol
C -0.255 -0.001 1.802
C -0.678 -0.409 0.402
C -1.749 0.499 -0.176
N 0.490 -0.418 -0.480
N 0.927 -1.514 -1.063
N 1.985 -1.167 -1.765
C 2.125 0.152 -1.555
Br 3.476 1.162 -2.313
N 1.204 0.665 -0.751
H 0.524 -0.660 2.180
H 0.121 1.020 1.798
H -1.111 -0.056 2.471
H -1.010 -1.446 0.390
H -1.394 1.528 -0.206
H -2.019 0.191 -1.184
H -2.636 0.454 0.452

16
CC(C)n1nnc(Br)n1 conformer 2, 3.12 kJ/mol
C 1.430 -0.001 -1.192
C 0.690 0.429 0.062
C 0.160 1.849 -0.024
N -0.419 -0.494 0.323
N -1.427 -0.653 -0.507
N -2.229 -1.542 0.042
C -1.638 -1.873 1.202
Br -2.347 -3.096 2.395
N -0.495 -1.236 1.419
H 1.781 -1.027 -1.106
H 0.778 0.076 -2.060
H 2.290 0.649 -1.343
H 1.327 0.313 0.936
H -0.384 2.116 0.880
H 0.991 2.540 -0.148
H -0.509 1.949 -0.877

CC(C)(C)CC(=O)OC(=O)CCN:

conformer: shape | ΔE (kJ/mol)
1: C1-C2-C5-C6 176°; C2-C5-C6-O7 79°; C5-C6-O8-C9 -172°; C6-O8-C9-O10 -143°; O8-C9-C11-C12 158° | 0.00
2: C1-C2-C5-C6 -56°; C2-C5-C6-O7 -79°; C5-C6-O8-C9 160°; C6-O8-C9-O10 -33°; O8-C9-C11-C12 172° | 0.55
3: C1-C2-C5-C6 -173°; C2-C5-C6-O7 -34°; C5-C6-O8-C9 48°; C6-O8-C9-O10 9°; O8-C9-C11-C12 177° | 0.97
4: C1-C2-C5-C6 -173°; C2-C5-C6-O7 -27°; C5-C6-O8-C9 39°; C6-O8-C9-O10 22°; O8-C9-C11-C12 57° | 1.07
5: C1-C2-C5-C6 179°; C2-C5-C6-O7 1°; C5-C6-O8-C9 164°; C6-O8-C9-O10 145°; O8-C9-C11-C12 -57° | 3.10

[N-]=[N+]=NC(=O)/C=C/[N+](=O)[O-]:

1: N2-N3-C4-O5 0°; N3-C4-C6-C7 180°; C6-C7-N8-O9 -179° | 0.00
2: N2-N3-C4-O5 0°; N3-C4-C6-C7 0°; C6-C7-N8-O9 180° | 0.67

12
[N-]=[N+]=NC(=O)/C=C/[N+](=O)[O-] conformer 1, 0.00 kJ/mol
N -2.170 3.141 2.035
N -1.615 2.194 1.814
N -1.005 1.104 1.677
C -0.574 0.917 0.344
O -0.764 1.699 -0.556
C 0.144 -0.371 0.203
C 0.619 -0.708 -0.990
N 1.335 -1.963 -1.174
O 1.749 -2.172 -2.306
O 1.475 -2.705 -0.215
H 0.273 -1.013 1.061
H 0.532 -0.123 -1.891

12
[N-]=[N+]=NC(=O)/C=C/[N+](=O)[O-] conformer 2, 0.67 kJ/mol
N 1.902 -2.806 2.317
N 1.338 -2.005 1.772
N 0.662 -1.082 1.261
C 0.878 -0.989 -0.136
O 1.620 -1.706 -0.761
C 0.090 0.090 -0.768
C -0.730 0.875 -0.078
N -1.486 1.922 -0.756
O -2.216 2.592 -0.037
O -1.349 2.061 -1.961
H 0.212 0.214 -1.833
H -0.921 0.834 0.980

CO[C@@]1(/N=C/[C@@H]2CCCN2)NCC[C@@]2(Br)COCNC[C@@]21F:

1: C1-O2-C3-N4 -168°; O2-C3-N4-C5 -4°; N4-C5-C6-C7 111°; O2 on C3 equatorial; N4 on C3 axial; Br15 on C14 axial; C16 on C14 equatorial; C20 on C21 equatorial; F22 on C21 axial; hydrogen bond N10-H···N4 2.13 Å | 0.00
2: C1-O2-C3-N4 -169°; O2-C3-N4-C5 -20°; N4-C5-C6-C7 -132°; O2 on C3 equatorial; N4 on C3 axial; Br15 on C14 axial; C16 on C14 equatorial; C20 on C21 equatorial; F22 on C21 axial | 1.96
3: C1-O2-C3-N4 -169°; O2-C3-N4-C5 1°; N4-C5-C6-C7 122°; O2 on C3 equatorial; N4 on C3 axial; Br15 on C14 axial; C16 on C14 equatorial; C20 on C21 equatorial; F22 on C21 axial; hydrogen bond N10-H···N4 2.23 Å | 2.96
4: C1-O2-C3-N4 -178°; O2-C3-N4-C5 103°; N4-C5-C6-C7 -114°; O2 on C3 equatorial; N4 on C3 axial; Br15 on C14 axial; C16 on C14 equatorial; C20 on C21 equatorial; F22 on C21 axial | 3.85
5: C1-O2-C3-N4 -85°; O2-C3-N4-C5 -8°; N4-C5-C6-C7 112°; O2 on C3 equatorial; N4 on C3 axial; Br15 on C14 axial; C16 on C14 equatorial; C20 on C21 equatorial; F22 on C21 axial; hydrogen bond N10-H···N4 2.14 Å | 7.54

CO[C@@]1(/N=C/[C@H]2CCCN2)NCC[C@@]2(Br)COCNC[C@]21F:

1: C1-O2-C3-N4 -61°; O2-C3-N4-C5 133°; N4-C5-C6-C7 -132°; O2 on C3 axial; N4 on C3 equatorial; Br15 on C14 equatorial; C16 on C14 axial; C20 on C21 equatorial; F22 on C21 axial | 0.00
2: C1-O2-C3-N4 -78°; O2-C3-N4-C5 -12°; N4-C5-C6-C7 -115°; hydrogen bond N10-H···N4 2.24 Å | 1.49
3: C1-O2-C3-N4 -60°; O2-C3-N4-C5 111°; N4-C5-C6-C7 115°; O2 on C3 axial; N4 on C3 equatorial; Br15 on C14 equatorial; C16 on C14 axial; C20 on C21 equatorial; F22 on C21 axial | 13.28